# Reaction enthalpies from bond strengths, computed (isolated molecules, 298.15 K, bond dissociation enthalpies in kJ/mol, ±2 kJ/mol)

CCNS(=O)(=O)c1cccc(N)c1 + Cl → CC(Cl)NS(=O)(=O)c1cccc(N)c1 + [H][H]; broken C-H in CCNS(=O)(=O)c1cccc(N)c1 395, Cl-H in Cl 431; formed C-Cl in CC(Cl)NS(=O)(=O)c1cccc(N)c1 341, H-H in [H][H] 435; ΔH 826 - 776 = 50 kJ/mol

CCNS(=O)(=O)c1cccc([N+](=O)[O-])c1 + N → N[N+](=O)[O-] + CCNS(=O)(=O)c1ccccc1; broken N-C in CCNS(=O)(=O)c1cccc([N+](=O)[O-])c1 301, N-H in N 449; formed N-N in N[N+](=O)[O-] 215, C-H in CCNS(=O)(=O)c1ccccc1 473; ΔH 750 - 688 = 62 kJ/mol

CCNS(=O)(=O)c1ccccc1 + CCl → C + CC(Cl)NS(=O)(=O)c1ccccc1; broken H-C in CCNS(=O)(=O)c1ccccc1 395, C-Cl in CCl 350; formed H-C in C 438, C-Cl in CC(Cl)NS(=O)(=O)c1ccccc1 341; ΔH 745 - 779 = -34 kJ/mol